Tautomeric equilibria, computed (gas phase, 298.15 K, ±0.4 kcal/mol):

tautomer A: tautomer B | ΔH (A to B) (kcal/mol) | ΔG (A to B) (kcal/mol)
- Nc1ccc(Cl)s1: N=C1CC=C(Cl)S1 | 6.9 | 6.9
- CC(=O)CC(C)(C)C#N: CC(O)=CC(C)(C)C#N | 9.4 | 9.7
- CC(=O)CC(C)(C)C#N: C=C(O)CC(C)(C)C#N | 11.0 | 11.4
- CC(=O)OCC1CC1: C=C(O)OCC1CC1 | 25.7 | 26.1
- CC(C=O)c1cccs1: CC(=CO)c1cccs1 | 5.6 | 5.4
- CCC(N)CC(C)=O: C=C(O)CC(N)CC | 10.0 | 11.2
- CCC(N)CC(C)=O: CCC(N)C=C(C)O | 7.3 | 8.4
- COCC(=O)CC(=O)O: COCC(O)=CC(=O)O | -1.9 | -1.1
- COCC(=O)CC(=O)O: COC=C(O)CC(=O)O | 8.6 | 8.8
- COCC(=O)CC(=O)O: COC=C(O)C=C(O)O | 24.1 | 24.4
- COCC(=O)CC(=O)O: COCC(=O)C=C(O)O | 4.9 | 5.7